# Conformers, computed (isolated molecules, atoms numbered as in the SMILES, hydrogens last, from a machine-learned potential, ±0.1 kcal/mol)

## CCC/C=N/CC1CC1

conformer,shape,ΔE (kcal/mol)
1,C1-C2-C3-C4 66°; C2-C3-C4-N5 -115°; C4-N5-C6-C7 -113°; N5-C6-C7-C8 153°,0.00
2,C1-C2-C3-C4 179°; C2-C3-C4-N5 0°; C4-N5-C6-C7 117°; N5-C6-C7-C8 -154°,0.13
3,C1-C2-C3-C4 176°; C2-C3-C4-N5 114°; C4-N5-C6-C7 116°; N5-C6-C7-C8 -153°,0.20
4,C1-C2-C3-C4 178°; C2-C3-C4-N5 121°; C4-N5-C6-C7 -115°; N5-C6-C7-C8 155°,0.30
5,C1-C2-C3-C4 177°; C2-C3-C4-N5 109°; C4-N5-C6-C7 118°; N5-C6-C7-C8 -39°,0.65

## CCC/C=N/CCC

conformer,shape,ΔE (kcal/mol)
1,C1-C2-C3-C4 -179°; C2-C3-C4-N5 0°; C4-N5-C6-C7 119°; N5-C6-C7-C8 177°,0.00
2,C1-C2-C3-C4 -67°; C2-C3-C4-N5 118°; C4-N5-C6-C7 118°; N5-C6-C7-C8 177°,0.13
3,C1-C2-C3-C4 71°; C2-C3-C4-N5 8°; C4-N5-C6-C7 121°; N5-C6-C7-C8 61°,0.22
4,C1-C2-C3-C4 177°; C2-C3-C4-N5 116°; C4-N5-C6-C7 122°; N5-C6-C7-C8 63°,0.30
5,C1-C2-C3-C4 180°; C2-C3-C4-N5 118°; C4-N5-C6-C7 -122°; N5-C6-C7-C8 -63°,0.34

## CCC/C=N\CCC

conformer,shape,ΔE (kcal/mol)
1,C1-C2-C3-C4 65°; C2-C3-C4-N5 -146°; C4-N5-C6-C7 116°; N5-C6-C7-C8 -68°,0.00
2,C1-C2-C3-C4 -68°; C2-C3-C4-N5 109°; C4-N5-C6-C7 111°; N5-C6-C7-C8 -69°,0.01
3,C1-C2-C3-C4 68°; C2-C3-C4-N5 -114°; C4-N5-C6-C7 176°; N5-C6-C7-C8 -64°,0.09
4,C1-C2-C3-C4 178°; C2-C3-C4-N5 90°; C4-N5-C6-C7 114°; N5-C6-C7-C8 -68°,0.14
5,C1-C2-C3-C4 -67°; C2-C3-C4-N5 113°; C4-N5-C6-C7 179°; N5-C6-C7-C8 -65°,0.17

## CCC/C=N\CCc1ccccc1

conformer,shape,ΔE (kcal/mol)
1,C1-C2-C3-C4 -70°; C2-C3-C4-N5 115°; C4-N5-C6-C7 -139°; N5-C6-C7-C8 67°; C6-C7-C8-C9 -86°,0.00
2,C1-C2-C3-C4 -70°; C2-C3-C4-N5 111°; C4-N5-C6-C7 101°; N5-C6-C7-C8 -69°; C6-C7-C8-C9 90°,0.01
3,C1-C2-C3-C4 177°; C2-C3-C4-N5 94°; C4-N5-C6-C7 104°; N5-C6-C7-C8 -71°; C6-C7-C8-C9 -86°,0.21
4,C1-C2-C3-C4 -68°; C2-C3-C4-N5 112°; C4-N5-C6-C7 90°; N5-C6-C7-C8 177°; C6-C7-C8-C9 -87°,1.52
5,C1-C2-C3-C4 -67°; C2-C3-C4-N5 115°; C4-N5-C6-C7 -175°; N5-C6-C7-C8 -180°; C6-C7-C8-C9 93°,1.58

## CCC/C=N\COC(C)=O

conformer,shape,ΔE (kcal/mol)
1,C1-C2-C3-C4 180°; C2-C3-C4-N5 93°; C4-N5-C6-O7 -152°; N5-C6-O7-C8 79°; C6-O7-C8-C9 -175°,0.00
2,C1-C2-C3-C4 -179°; C2-C3-C4-N5 -80°; C4-N5-C6-O7 -133°; N5-C6-O7-C8 79°; C6-O7-C8-C9 -175°,0.30
3,C1-C2-C3-C4 -60°; C2-C3-C4-N5 -88°; C4-N5-C6-O7 152°; N5-C6-O7-C8 -77°; C6-O7-C8-C9 174°,0.43
4,C1-C2-C3-C4 60°; C2-C3-C4-N5 77°; C4-N5-C6-O7 136°; N5-C6-O7-C8 -79°; C6-O7-C8-C9 175°,0.63

## CCC/C=N/CS

conformer,shape,ΔE (kcal/mol)
1,C1-C2-C3-C4 -66°; C2-C3-C4-N5 116°; C4-N5-C6-S7 108°; N5-C6-S7-H18 59°,0.00
2,C1-C2-C3-C4 178°; C2-C3-C4-N5 0°; C4-N5-C6-S7 111°; N5-C6-S7-H18 59°,0.05
3,C1-C2-C3-C4 178°; C2-C3-C4-N5 118°; C4-N5-C6-S7 -111°; N5-C6-S7-H18 -59°,0.23
4,C1-C2-C3-C4 64°; C2-C3-C4-N5 -122°; C4-N5-C6-S7 110°; N5-C6-S7-H18 60°,0.32
5,C1-C2-C3-C4 -61°; C2-C3-C4-N5 -105°; C4-N5-C6-S7 -108°; N5-C6-S7-H18 -60°,0.86